Computed positions (Å) and forces (eV/Å, ±0.009), distorted molecules. Atoms in the order of the SMILES, hydrogens last

CN(CCCO)C(=O)CCl

Energy above the relaxed shape: 0.251 eV

{"atoms": ["C", "N", "C", "C", "C", "O", "C", "O", "C", "Cl", "H", "H", "H", "H", "H", "H", "H", "H", "H", "H", "H", "H"],
 "positions": [[0.261, -1.906, -0.659], [0.133, -0.43, -0.761], [-1.197, 0.17, -0.779], [-1.848, 0.237, 0.597], [-1.072, 1.099, 1.583], [-0.934, 2.431, 1.138], [1.207, 0.381, -0.659], [1.124, 1.606, -0.639], [2.585, -0.25, -0.59], [2.851, -1.004, 1.006], [-0.54, -2.306, -1.332], [1.165, -2.26, -0.886], [-0.064, -2.197, 0.372], [-1.101, 1.171, -1.193], [-1.809, -0.423, -1.458], [-1.966, -0.768, 1.01], [-2.847, 0.657, 0.473], [-0.091, 0.653, 1.784], [-1.611, 1.134, 2.529], [-0.221, 2.435, 0.487], [2.748, -1.012, -1.346], [3.308, 0.548, -0.696]],
 "forces": [[-5.72, 1.865, 1.326], [0.914, -0.621, -0.056], [-0.01, -0.242, 0.026], [0.005, 0.006, -0.003], [0.036, 0.004, 0.01], [-0.003, -0.008, -0.003], [-0.114, 0.061, -0.044], [0.029, 0.093, 0.029], [-0.015, 0.01, -0.013], [0.01, -0.003, 0.014], [0.906, 0.065, 0.337], [3.34, -1.181, -0.848], [0.605, -0.003, -0.764], [0.042, -0.039, -0.002], [-0.017, -0.01, -0.006], [0.002, -0.017, 0.005], [-0.012, 0.001, -0.006], [-0.02, 0.008, -0.003], [0.001, 0.001, -0.001], [0.0, -0.007, -0.002], [0.01, 0.007, 0.002], [0.013, 0.007, 0.001]]}

N#CC/C=C/C=C/C=C/C=O

Energy above the relaxed shape: 4.292 eV

{"atoms": ["N", "C", "C", "C", "C", "C", "C", "C", "C", "C", "O", "H", "H", "H", "H", "H", "H", "H", "H", "H"],
 "positions": [[-3.362, -2.145, -2.608], [-3.341, -1.07, -2.264], [-3.426, 0.259, -1.707], [-2.414, 0.769, -0.997], [-1.339, -0.119, -0.678], [-0.002, 0.514, 0.144], [0.923, -0.346, 0.364], [2.08, 0.221, 1.18], [3.322, -0.456, 1.47], [4.273, 0.007, 2.291], [5.225, -0.601, 2.6], [-3.671, 1.03, -2.649], [-4.487, 0.595, -1.231], [-2.455, 1.766, -0.416], [-1.202, -1.135, -0.965], [-0.229, 1.487, 0.565], [0.897, -1.279, 0.042], [2.062, 1.151, 1.32], [3.23, -1.487, 1.124], [4.115, 1.113, 2.571]],
 "forces": [[0.124, -3.123, -1.21], [-0.572, 2.85, 1.558], [-8.217, 2.772, -4.914], [7.797, -0.546, 5.494], [1.236, 5.636, 1.661], [-7.491, -0.582, -2.718], [4.855, 3.878, 3.833], [3.039, -9.262, -1.895], [-8.602, -1.488, -3.988], [0.245, 4.919, 1.048], [3.546, -1.993, 1.625], [0.901, -1.857, 1.544], [1.949, -1.761, -0.617], [0.023, -1.639, -1.51], [-0.327, -0.462, -0.494], [0.782, 0.014, -0.121], [0.09, -3.977, -1.393], [-0.604, 7.508, 1.602], [0.947, 0.042, 0.347], [0.279, -0.929, 0.15]]}